Calculated positions (Å), relaxed molecules. Atoms in no particular order

atom x y z
O1 1.518 0.387 -3.548
C2 2.491 -1.077 -2.057
H3 -1.524 2.526 3.151
O4 3.673 0.447 -3.287
H5 3.472 -1.355 -1.712
C6 -2.447 1.608 1.457
H7 -3.217 0.541 -0.225
C8 0.893 -1.001 1.366
H9 1.247 -1.317 2.340
H10 0.634 -0.230 -1.293
H11 0.422 0.976 3.093
C12 1.317 -1.045 -1.108
H13 0.734 -1.932 -3.047
O14 -4.477 2.360 0.665
C15 1.391 -2.074 -2.204
C16 1.569 -1.428 0.291
C17 -1.315 -0.229 0.446
N18 2.563 0.002 -3.043
H19 1.628 -3.091 -1.934
C20 -0.367 0.882 2.360
C21 -0.274 -0.106 1.373
H22 2.405 -2.100 0.456
C23 -1.446 1.751 2.404
N24 -3.598 2.519 1.499
O25 -3.605 3.380 2.367
H26 -1.283 -1.019 -0.292
C27 -2.406 0.627 0.479

Bonds of each atom but hydrogen, with their lengths:
O1: N18 1.223
C2: H5 1.076, C12 1.510, C15 1.492, N18 1.463
O4: N18 1.221
C6: C23 1.385, N24 1.468, C27 1.386
C8: H9 1.083, C16 1.340, C21 1.471
C12: C2 1.510, H10 1.079, C15 1.505, C16 1.472
O14: N24 1.222
C15: C2 1.492, C12 1.505, H13 1.078, H19 1.079
C16: C8 1.340, C12 1.472, H22 1.085
C17: C21 1.399, H26 1.082, C27 1.387
N18: O1 1.223, C2 1.463, O4 1.221
C20: H11 1.081, C21 1.400, C23 1.386
C21: C8 1.471, C17 1.399, C20 1.400
C23: H3 1.079, C6 1.385, C20 1.386
N24: C6 1.468, O14 1.222, O25 1.223
O25: N24 1.223
C27: C6 1.386, H7 1.077, C17 1.387

Double bonds: O1=N18, C8=C16, N24=O25
Aromatic bonds: C6:C23, C6:C27, C17:C21, C17:C27, C20:C21, C20:C23

SMILES: O=[N+]([O-])c1ccc(/C=C\[C@@H]2C[C@H]2[N+](=O)[O-])cc1

Atoms in the order of the SMILES: O25, N24, O14, C6, C23, C20, C21, C8, C16, C12, C15, C2, N18, O1, O4, C17, C27


atom x y z
O1 3.899 0.604 -3.117
C2 2.101 0.154 -1.458
H3 2.139 1.234 -1.291
H4 -3.542 -1.729 2.318
H5 2.266 1.848 -3.674
H6 1.988 -1.146 1.656
C7 2.816 -0.538 -0.296
H8 3.036 -1.575 -0.564
H9 3.755 -0.052 -0.034
F10 -4.766 -0.071 3.721
H11 -2.415 2.362 1.765
C12 -2.849 -0.993 1.937
C13 -2.213 1.310 1.624
C14 1.769 -0.497 0.810
C15 2.710 0.878 -3.866
F16 -4.250 1.991 3.365
C17 0.473 -0.900 0.087
H18 -0.372 1.644 0.597
H19 1.679 0.524 1.190
H20 -0.062 0.470 -1.552
C21 -4.375 0.795 2.780
C22 -1.062 0.898 0.970
C23 -3.107 0.360 2.110
H24 2.747 -1.167 -3.086
H25 0.443 -1.119 -2.085
F26 -5.388 0.897 1.906
H27 0.453 -1.990 0.027
C28 0.642 -0.337 -1.351
H29 -1.492 -2.448 1.146
C30 2.709 -0.119 -2.798
C31 -0.783 -0.459 0.786
C32 -1.692 -1.393 1.279
H33 2.740 0.564 -4.900

Bonds of each atom but hydrogen, with their lengths:
O1: C15 1.432, C30 1.428
C2: H3 1.093, C7 1.530, C28 1.543, C30 1.497
C7: C2 1.530, H8 1.093, H9 1.089, C14 1.524
F10: C21 1.337
C12: H4 1.080, C23 1.388, C32 1.390
C13: H11 1.080, C22 1.386, C23 1.392
C14: H6 1.089, C7 1.524, C17 1.538, H19 1.093
C15: O1 1.432, H5 1.084, C30 1.461, H33 1.081
F16: C21 1.337
C17: C14 1.538, H27 1.092, C28 1.554, C31 1.504
C21: F10 1.337, F16 1.337, C23 1.499, F26 1.342
C22: C13 1.386, H18 1.082, C31 1.398
C23: C12 1.388, C13 1.392, C21 1.499
F26: C21 1.342
C28: C2 1.543, C17 1.554, H20 1.090, H25 1.091
C30: O1 1.428, C2 1.497, C15 1.461, H24 1.088
C31: C17 1.504, C22 1.398, C32 1.393
C32: C12 1.390, H29 1.082, C31 1.393

Aromatic bonds: C12:C23, C12:C32, C13:C22, C13:C23, C22:C31, C31:C32

SMILES: FC(F)(F)c1ccc([C@@H]2CC[C@@H]([C@H]3CO3)C2)cc1

Atoms in the order of the SMILES: F10, C21, F16, F26, C23, C13, C22, C31, C17, C14, C7, C2, C30, C15, O1, C28, C32, C12


atom x y z
O1 0.972 -2.093 1.241
H2 0.402 -2.316 0.498
H3 0.187 2.401 -1.426
C4 0.312 0.419 -0.336
C5 -0.209 1.854 -0.574
C6 1.954 -1.188 0.772
C7 -1.646 1.299 -0.683
H8 -1.915 1.085 -1.717
H9 2.272 0.882 0.366
H10 -0.090 2.456 0.326
H11 0.570 -0.051 -1.289
C12 -1.711 -1.267 -0.441
H13 2.776 -1.224 1.485
H14 -2.814 -1.309 -0.481
C15 -1.136 0.023 0.038
C16 1.438 0.238 0.661
O17 -1.061 -2.226 -0.795
H18 1.105 0.575 1.647
H19 -2.448 1.860 -0.213
H20 2.344 -1.514 -0.198
H21 -1.304 0.098 1.116

Bonds of each atom but hydrogen, with their lengths:
O1: H2 0.963, C6 1.415
C4: C5 1.545, H11 1.093, C15 1.547, C16 1.515
C5: H3 1.087, C4 1.545, C7 1.544, H10 1.089
C6: O1 1.415, H13 1.089, C16 1.521, H20 1.095
C7: C5 1.544, H8 1.090, C15 1.552, H19 1.086
C12: H14 1.105, C15 1.491, O17 1.211
C15: C4 1.547, C7 1.552, C12 1.491, H21 1.094
C16: C4 1.515, C6 1.521, H9 1.094, H18 1.094
O17: C12 1.211

Double bond: C12=O17

SMILES: O=C[C@@H]1CC[C@H]1CCO

Atoms in the order of the SMILES: O17, C12, C15, C7, C5, C4, C16, C6, O1